Calculated positions (Å), displacements from the relaxed shape (Å), forces (eV/Å, ±0.009) and work on the way back, half of force times distance (eV), distorted molecules. Atoms in the order of the SMILES, hydrogens last

**OCC[C@H]1CCC=C1OC(F)(F)F**

O1: at (3.323, 0.774, 0.168); moved by (-0.003, 0.068, -0.032); force (-1.560, -2.923, 1.568); work (0.122)
C2: at (2.331, 0.294, 1.372); moved by (-0.171, -0.058, 0.071); force (6.678, 2.996, 0.697); work (0.633)
C3: at (0.980, 0.705, 1.126); moved by (-0.053, 0.063, 0.077); force (0.198, -5.841, -2.223); work (0.275)
C4: at (0.518, -0.145, -0.135); moved by (0.021, -0.049, 0.037); force (-2.194, 4.593, -0.529); work (0.145)
C5: at (0.530, -1.562, 0.046); moved by (0.027, 0.066, 0.077); force (-2.417, -3.612, -0.483); work (0.170)
C6: at (-0.740, -2.206, -0.782); moved by (0.023, -0.077, -0.030); force (0.418, 3.078, 2.419); work (0.150)
C7: at (-1.629, -0.991, -0.744); moved by (0.034, -0.069, 0.014); force (-0.560, 1.817, 0.064); work (0.072)
C8: at (-0.978, 0.155, -0.448); moved by (-0.024, -0.006, 0.003); force (1.411, -2.688, 0.522); work (0.008)
O9: at (-1.346, 1.445, -0.310); moved by (-0.013, -0.047, 0.090); force (1.076, 1.578, -1.739); work (0.122)
C10: at (-2.579, 1.827, -0.721); moved by (0.026, 0.010, -0.022); force (0.910, 0.682, -1.137); work (-0.028)
F11: at (-2.754, 3.104, -0.614); moved by (-0.037, -0.024, -0.033); force (0.846, 2.129, 1.047); work (0.058)
F12: at (-2.974, 1.627, -1.979); moved by (-0.031, 0.148, -0.036); force (0.796, -1.568, -0.437); work (0.121)
F13: at (-3.339, 1.241, 0.083); moved by (0.146, -0.005, -0.039); force (-4.098, -2.037, 2.129); work (0.336)
H14: at (3.300, 1.710, 0.077); moved by (0.007, 0.051, -0.019); force (-0.418, 1.066, 0.376); work (-0.022)
H15: at (2.893, 0.886, 2.239); moved by (0.060, 0.025, 0.030); force (-1.610, -1.280, -1.339); work (0.084)
H16: at (2.592, -0.771, 1.555); moved by (-0.067, -0.055, 0.108); force (-0.550, 0.746, -0.673); work (0.038)
H17: at (0.463, 0.466, 1.997); moved by (0.006, 0.118, 0.066); force (-1.545, -0.909, 1.346); work (0.014)
H18: at (0.828, 1.654, 0.992); moved by (-0.064, -0.065, 0.070); force (-0.319, 5.433, -1.021); work (0.202)
H19: at (1.031, 0.172, -1.113); moved by (-0.053, -0.041, -0.070); force (-0.065, -0.320, 1.755); work (0.053)
H20: at (0.458, -1.985, 1.045); moved by (0.029, -0.109, 0.015); force (-0.053, 0.592, 0.331); work (0.031)
H21: at (1.380, -1.934, -0.376); moved by (-0.035, 0.144, 0.039); force (2.451, -1.382, -0.910); work (0.160)
H22: at (-1.244, -2.993, -0.232); moved by (-0.033, -0.008, 0.016); force (0.452, -0.558, -0.521); work (0.009)
H23: at (-0.515, -2.295, -1.806); moved by (0.028, 0.146, -0.029); force (0.480, -1.288, -1.144); work (0.071)
H24: at (-2.663, -0.976, -1.031); moved by (0.041, -0.029, 0.004); force (-0.328, -0.305, -0.099); work (0.002)

Sum of the work: 2.828 eV. Energy above the relaxed shape: 2.846 eV

**CO[C@@H]1C=C[C@H](F)C=C1**

C1: at (0.853, 2.126, 0.499); moved by (0.000, 0.000, 0.000); force (0.005, -0.007, 0.033); work (0.000)
O2: at (-0.253, 1.682, 1.265); moved by (0.000, 0.000, 0.000); force (0.035, 0.028, 0.038); work (0.000)
C3: at (-0.712, 0.386, 0.901); moved by (0.000, 0.000, 0.000); force (-0.107, 0.233, 0.266); work (0.000)
C4: at (0.333, -0.661, 1.157); moved by (0.000, 0.000, 0.000); force (-0.024, 0.047, 0.002); work (0.000)
C5: at (0.645, -1.616, 0.284); moved by (0.000, 0.000, 0.000); force (0.279, -0.356, 0.119); work (0.000)
C6: at (-0.027, -1.748, -1.041); moved by (0.000, 0.000, 0.000); force (0.900, -0.714, 1.062); work (0.000)
F7: at (0.959, -1.863, -2.032); moved by (0.000, 0.000, 0.000); force (-0.204, 0.157, 0.010); work (0.000)
C8: at (-0.872, -0.598, -1.283); moved by (0.040, -0.001, 0.100); force (-1.577, -1.224, -6.366); work (0.349)
C9: at (-1.222, 0.357, -0.508); moved by (0.000, 0.000, 0.000); force (-0.249, 1.910, 2.687); work (0.000)
H10: at (1.101, 3.117, 0.866); moved by (0.000, 0.000, 0.000); force (0.000, 0.006, 0.002); work (0.000)
H11: at (0.609, 2.185, -0.563); moved by (0.000, 0.000, 0.000); force (-0.002, 0.004, -0.028); work (0.000)
H12: at (1.718, 1.469, 0.621); moved by (0.000, 0.000, 0.000); force (-0.008, 0.003, -0.002); work (0.000)
H13: at (-1.551, 0.214, 1.582); moved by (0.000, 0.000, 0.000); force (0.011, 0.000, 0.031); work (0.000)
H14: at (0.833, -0.603, 2.116); moved by (0.000, 0.000, 0.000); force (-0.010, -0.004, -0.024); work (0.000)
H15: at (1.401, -2.356, 0.510); moved by (0.000, 0.000, 0.000); force (0.030, 0.013, 0.055); work (0.000)
H16: at (-0.590, -2.684, -1.089); moved by (0.000, 0.000, 0.000); force (-0.046, 0.101, -0.045); work (0.000)
H17: at (-1.306, -0.581, -2.390); moved by (0.000, 0.000, 0.000); force (0.930, -0.070, 2.305); work (0.000)
H18: at (-1.879, 1.171, -0.789); moved by (0.000, 0.000, 0.000); force (0.039, -0.126, -0.145); work (0.000)

Sum of the work: 0.349 eV. Energy above the relaxed shape: 0.367 eV

**CS/C=C/[C@H](O)[C@@H]1CO1**

C1: at (-1.152, 2.968, 2.306); moved by (-0.045, -0.030, -0.095); force (2.101, 0.680, 2.777); work (0.189)
S2: at (-1.987, 1.893, 1.279); moved by (-0.048, 0.012, 0.023); force (-0.115, -1.977, -1.537); work (0.027)
C3: at (-0.588, 0.799, 0.840); moved by (0.002, -0.061, 0.023); force (-2.280, 1.771, 0.318); work (0.053)
C4: at (-0.808, -0.418, 0.377); moved by (-0.075, -0.027, -0.001); force (6.580, 2.086, 0.242); work (0.275)
C5: at (0.461, -1.184, -0.126); moved by (0.050, 0.052, -0.013); force (-3.830, -2.252, 1.854); work (0.166)
O6: at (1.642, -0.533, -0.042); moved by (-0.010, 0.040, 0.014); force (0.513, -0.435, 1.283); work (0.002)
C7: at (0.083, -1.646, -1.487); moved by (-0.051, 0.062, 0.042); force (3.021, -0.751, -3.532); work (0.174)
C8: at (1.221, -2.072, -2.442); moved by (0.006, 0.033, -0.022); force (-3.773, -0.301, -0.179); work (0.014)
O9: at (0.603, -0.789, -2.573); moved by (0.009, 0.022, -0.033); force (-0.145, -0.342, 0.651); work (0.015)
H10: at (-0.273, 3.439, 1.870); moved by (-0.002, -0.051, -0.039); force (-0.022, -0.019, -0.352); work (-0.007)
H11: at (-0.781, 2.485, 3.256); moved by (-0.017, 0.017, -0.029); force (-0.381, 0.212, -0.924); work (-0.018)
H12: at (-1.776, 3.762, 2.659); moved by (0.061, 0.014, -0.033); force (-0.656, 0.420, -0.109); work (0.015)
H13: at (0.330, 1.357, 0.843); moved by (-0.064, 0.047, -0.029); force (0.496, -0.364, 0.060); work (0.025)
H14: at (-1.700, -0.815, 0.336); moved by (0.017, 0.034, -0.012); force (-4.357, -2.218, -0.222); work (0.073)
H15: at (0.517, -2.100, 0.503); moved by (0.015, 0.018, -0.023); force (0.082, 0.401, -0.250); work (-0.007)
H16: at (1.595, -0.060, -0.831); moved by (-0.081, -0.061, 0.001); force (0.821, 1.944, -2.211); work (0.094)
H17: at (-0.853, -2.087, -1.778); moved by (0.006, 0.019, -0.073); force (-0.460, 0.163, 0.630); work (0.023)
H18: at (1.044, -2.816, -3.245); moved by (0.035, -0.039, -0.003); force (-0.153, 0.756, 0.526); work (0.018)
H19: at (2.158, -2.088, -2.047); moved by (-0.074, -0.006, 0.003); force (2.561, 0.226, 0.972); work (0.094)

Sum of the work: 1.226 eV. Energy above the relaxed shape: 1.196 eV

**C=COS(C)(=O)=O**

C1: at (-0.070, -1.964, 1.856); moved by (0.025, -0.041, -0.029); force (2.488, -2.843, -0.251); work (-0.093)
C2: at (0.299, -1.298, 0.776); moved by (0.042, 0.094, 0.050); force (1.362, -3.757, -2.084); work (0.200)
O3: at (-0.407, -0.186, 0.436); moved by (-0.135, -0.025, 0.093); force (0.189, 1.411, -2.153); work (0.131)
S4: at (0.427, 0.705, -0.701); moved by (-0.178, -0.025, -0.046); force (7.267, -0.396, 3.046); work (0.712)
C5: at (-0.771, 1.742, -1.300); moved by (-0.065, 0.023, -0.034); force (-0.179, 4.450, 2.830); work (-0.009)
O6: at (1.429, 1.460, 0.178); moved by (-0.063, -0.078, 0.072); force (-3.450, -1.823, -3.070); work (-0.069)
O7: at (1.079, -0.138, -1.747); moved by (-0.035, -0.028, -0.062); force (-2.675, 1.852, 2.173); work (0.046)
H8: at (-0.673, -1.418, 2.451); moved by (0.078, -0.012, -0.116); force (-2.164, 1.136, 2.339); work (0.227)
H9: at (0.320, -3.012, 2.206); moved by (0.041, -0.113, 0.059); force (-0.676, 2.455, -1.045); work (0.183)
H10: at (0.931, -1.842, -0.059); moved by (0.023, 0.006, -0.055); force (-1.153, 1.735, 1.661); work (0.054)
H11: at (-1.295, 2.372, -0.364); moved by (-0.115, 0.153, 0.064); force (1.691, -1.788, -2.374); work (0.310)
H12: at (-1.505, 1.186, -1.725); moved by (-0.101, 0.100, 0.078); force (-2.085, -1.465, -1.673); work (0.033)
H13: at (-0.253, 2.483, -1.971); moved by (-0.005, 0.038, -0.038); force (-0.614, -0.969, 0.605); work (0.028)

Sum of the work: 1.753 eV. Energy above the relaxed shape: 1.873 eV